Geometry, computed (gas phase, Å, at the energy minimum)

**C#C[C@@H]1NCCCC[C@H]2CSCC[C@@H]21, C12H19NS**

Rotational constants (GHz): 0.964, 0.473, 0.377

33
C12H19NS
H 3.5229 -1.3822 2.1508
H -0.5285 -1.1936 0.6652
H -2.0810 0.2926 0.5634
H 0.2795 -3.2509 -0.3939
N -0.3384 1.8699 -0.9912
H -0.0562 2.7969 -1.2742
H -2.1317 2.6196 -0.1184
H 1.6502 -2.3918 -1.0872
C -0.2107 1.7162 1.4672
C 0.4661 1.4881 0.1778
H -3.4743 0.6693 -0.4064
C -0.7622 1.9308 2.5184
C -2.0798 -0.6325 -1.3778
C -0.6003 -0.9951 -1.5081
C 1.1123 0.0805 0.0750
C 2.0090 -0.0957 1.3062
H -0.0991 -0.2714 -2.1467
C 2.8933 -1.3279 1.2641
C -2.3912 0.5345 -0.4530
H 1.3897 -0.1402 2.2032
C -1.7971 1.8748 -0.8508
H -0.5476 -1.9580 -2.0231
H 1.7589 0.1439 -0.8094
H -2.4792 -0.4281 -2.3747
H 1.3258 2.1640 0.1805
H 2.6433 0.7922 1.4008
S 1.9058 -2.8338 1.2441
H -1.2469 2.1120 3.4457
H -2.1931 2.1704 -1.8248
H 3.5452 -1.3188 0.3876
C 0.9660 -2.4194 -0.2339
H -2.6210 -1.5055 -1.0030
C 0.1704 -1.1110 -0.1734

**C#C[C@@H]1NCCCC[C@H]2CSCC[C@H]21, C12H19NS**

Rotational constants (GHz): 0.863, 0.489, 0.345

33
C12H19NS
H 1.9734 -0.0158 -0.0602
H -1.5031 -2.6381 -1.7405
N 0.0403 -1.1666 -1.5460
C -2.3637 -0.6857 -1.4216
C 0.2956 1.3116 -0.1615
C 0.7525 2.5200 0.6755
H 0.6366 1.4575 -1.1866
C 0.9696 0.0255 0.3727
C -1.2767 -1.5925 -1.9918
H 0.6617 3.4376 0.0953
C 1.5652 -3.4567 0.5759
H -1.4361 1.0531 -2.3022
H -1.5318 2.3790 -0.0620
H 2.1831 1.3020 3.3382
C 0.9482 -2.4565 0.3016
C -2.0003 0.8014 -1.4014
S 2.4681 2.4311 1.2230
C 0.2389 -1.2328 -0.0985
H 2.0995 -4.3401 0.8238
H 1.2984 -0.9215 2.2911
H 0.1165 2.6355 1.5555
H -0.7422 -1.2558 0.3799
H -2.9364 1.3609 -1.4545
C -1.2458 1.3289 -0.1668
H -3.2615 -0.8331 -2.0248
C 1.1229 0.0781 1.8904
H -2.6378 -1.0008 -0.4115
C 2.2908 0.9755 2.3051
H 0.7626 -1.6966 -2.0121
H 0.1935 0.4372 2.3397
H 3.2288 0.4285 2.2174
H -1.6297 0.8410 0.7369
H -1.2809 -1.5117 -3.0798

**C#C[C@@H]1NCCCN(C#C)[C@@H]2N[C@@H]3NCC[C@@H]3C[C@H]12, C15H22N4**

Rotational constants (GHz): 0.510, 0.318, 0.240

41
C15H22N4
H -1.5670 -2.8574 2.5699
C -0.6134 -2.3944 2.3230
H -0.2266 -2.8533 1.4121
C -0.6182 0.8680 0.3360
H 1.3184 0.0731 -3.9645
C 3.3368 2.0891 -1.9415
C 1.1397 -0.5954 -1.9195
N -1.4399 0.5739 -2.0392
H 2.3795 -0.3866 1.0861
C 0.5429 -0.2797 -3.2813
H -0.0777 1.7711 -3.1169
N 1.3716 -0.3906 0.9875
C -0.5465 0.7852 -3.1819
H 1.8073 -1.0759 3.9462
H -1.3055 -0.4477 2.9242
C 0.4118 -2.5189 3.4382
H -0.0669 -2.3500 4.4087
C -1.2773 1.4989 -0.9077
H -1.1376 0.7747 -4.0984
H 4.1376 2.6991 -2.2736
H 2.0542 -1.1835 -2.0220
C 0.9248 0.7492 0.2055
C -0.7100 -0.8838 2.1167
H 0.8929 -3.4955 3.4630
N 1.3904 -1.4678 3.1169
H -2.3473 -0.3135 0.8150
C 0.7486 -0.4418 2.3069
C -2.5903 2.0347 -0.5261
N 1.4021 0.6272 -1.1635
H 0.4404 -1.1782 -1.3313
C -1.2655 -0.4459 0.7612
C -3.6806 2.4482 -0.2190
H -0.7893 1.5823 1.1482
H 0.1364 -1.2032 -3.6979
H -1.0804 -1.2133 0.0123
H -2.3993 0.6070 -2.3426
H 1.3537 1.6964 0.5577
H -4.6362 2.8256 0.0485
C 2.4281 1.3921 -1.5509
H 0.8130 0.5343 2.8115
H -0.6545 2.3464 -1.2176

**C#C[C@@H]1NCCCO[C@@]1(Cn1nc2ccccc2n1)S(C)(=O)=O, C15H18N4O3S**

Rotational constants (GHz): 0.445, 0.173, 0.163

41
C15H18N4O3S
H -1.4688 -4.8898 1.3428
C 0.6115 3.4428 2.5944
C -1.0913 -0.8712 -0.6628
H -2.7054 0.8515 -2.6468
H -4.3235 0.1824 -2.2688
H -3.3599 0.9653 -0.9858
C 0.1787 0.2101 -2.4466
H 1.3906 -1.3913 0.2788
C 1.2535 1.0956 2.2384
H 0.0051 1.1694 -2.9317
H 2.2193 0.2465 -3.0693
H 1.8365 -2.0864 -2.5396
H 2.1470 4.6204 3.4674
O -0.5660 0.2913 -1.2214
N 0.6892 -0.0309 1.7534
H 1.9471 0.7450 -1.4006
C 1.9909 -1.3965 -1.7054
H 3.0484 -1.4516 -1.4465
N -0.5205 0.3739 1.4060
C 2.5400 1.3123 2.7746
O -2.3461 -1.8627 -2.7925
H -1.5558 -1.4284 1.3775
H -2.4243 0.0067 0.8228
C 1.8662 3.6395 3.1116
H 3.7926 2.8030 3.6206
C -0.1706 -2.1332 -0.8135
C 2.8211 2.5851 3.2004
H -0.1131 4.2404 2.5288
H -0.2758 -2.4638 -1.8495
C -3.3195 0.3708 -1.8941
H 3.2596 0.5103 2.8456
N 1.2385 -1.9119 -0.5761
S -2.6801 -1.2421 -1.5394
N -0.8244 1.6434 1.6038
C 0.3075 2.1394 2.1479
H -0.2249 -0.5733 -3.0908
C -1.4763 -0.5199 0.7879
C -0.6748 -3.2185 0.0350
C -1.0942 -4.1031 0.7362
C 1.6535 0.0186 -2.1617
O -3.5818 -1.8889 -0.6311

**C#C[C@@H]1NCCCO[C@]1(Cn1nc2ccccc2n1)S(C)(=O)=O, C15H18N4O3S**

Rotational constants (GHz): 0.467, 0.169, 0.163

41
C15H18N4O3S
H 0.5413 -0.0912 -1.1700
C -0.7694 1.0132 0.8005
N -0.9267 -2.1865 0.0081
C 0.0347 -2.9686 -0.5266
H 0.8863 1.5843 -3.0731
C 0.6529 1.6361 0.9783
N -0.2414 -1.3966 0.8182
H 3.4287 -2.9290 0.0550
S -2.0403 2.1332 1.5297
H -3.6885 0.6676 0.6665
O -2.2509 1.7408 2.8921
C 1.2805 -2.5797 0.0141
H -1.9448 -0.6229 1.6219
N 1.0719 -1.5629 0.8777
C -0.0625 -4.0185 -1.4648
H -0.4082 2.5458 -2.3622
H 1.7721 3.4174 -1.6302
H -3.4045 2.0767 -0.4006
H 3.2545 -4.7645 -1.6010
H 2.2801 1.8253 -1.1066
H 0.2171 3.4664 0.1895
C 0.3947 1.8428 -2.1309
H 1.3496 0.8376 0.7047
H 1.0891 -5.4407 -2.5409
H -0.8002 0.0511 -2.2998
C 1.0879 2.1558 3.5634
O -1.6811 3.4868 1.2148
H -1.0165 -4.3162 -1.8738
H -0.4665 -0.2564 2.5354
H 1.2472 2.3742 4.5900
C -3.5057 1.7374 0.6226
C 0.8945 1.9302 2.3968
C -0.9021 -0.3317 1.5432
H -4.2905 2.2775 1.1483
C 1.4121 2.4853 -1.1950
N 0.9576 2.7799 0.1507
C 2.4780 -3.2252 -0.3626
O -1.1833 0.9079 -0.5307
C 1.1094 -4.6321 -1.8242
C 2.3668 -4.2393 -1.2784
C -0.2240 0.5886 -1.5500

**C#C[C@@H]1NCN[C@@H]1/N=N/c1ccc2c(ccc3ccccc32)c1, C19H16N4**

Rotational constants (GHz): 0.740, 0.110, 0.100

39
C19H16N4
H -3.2396 -0.9950 -4.4773
C -1.9574 -2.2691 4.9217
C -0.3279 -0.5749 1.9757
C 0.5873 -1.4859 4.0799
H 3.0722 -0.1522 2.1569
H 2.1800 0.7665 0.0770
N 0.9315 0.6312 -4.8449
C 0.4061 -2.1258 5.3229
C -0.5300 -1.2385 3.2488
H -2.3970 -0.5854 1.3396
N 1.2094 2.7589 -3.8154
C -0.1683 2.3608 -3.6564
H 2.7317 -1.2845 4.3140
H 1.6350 2.8053 -2.8987
C -1.1780 0.3454 -0.1128
C 0.9780 -0.1886 1.6020
C 2.0832 -0.4586 2.4711
C -0.3518 1.3300 -4.8046
C 1.1833 0.4648 0.3715
C 1.8948 -1.0821 3.6587
N -0.5292 1.7035 -2.3850
H -2.6756 -1.4715 3.0941
C 1.8822 1.7135 -4.6233
C 0.1278 0.7340 -0.4675
H 1.2732 -2.3060 5.9446
H -0.8653 3.1929 -3.7511
C -1.4888 0.4306 -4.6661
H -0.9731 -3.0005 6.6979
H -2.9429 -2.5699 5.2475
H 2.1558 2.1371 -5.5892
C -0.8448 -2.5126 5.7422
H -0.4521 1.9001 -5.7310
H -1.9922 0.5548 -0.7897
C -1.8018 -1.6471 3.7030
C -1.3896 -0.2937 1.0837
C -2.4193 -0.3272 -4.5660
H 2.7799 1.3435 -4.1326
N 0.4534 1.4050 -1.6835
H 0.9599 -0.0088 -4.0577